## Bonds broken and formed (computed, isolated molecules, 298.15 K, bond dissociation enthalpies in kJ/mol, ±2 kJ/mol)

COC1CCN(C(F)(F)F)CC1 + ammonia, N → COC1CCN(N)CC1 + fluoroform, FC(F)F: ΔH 142 kJ/mol
  broken: N-C in COC1CCN(C(F)(F)F)CC1 407, N-H in ammonia, N 449
  formed: N-N in COC1CCN(N)CC1 268, C-H in fluoroform, FC(F)F 446